## Isomers, computed (isolated molecules, 298.15 K)

### C7H14N2O3S (±1 kJ/mol)

{"isomer": "CO[C@H](C)O[C@@H]1NC[C@H](/C=N\\O)S1", "delta_h_relative_to_the_lowest_isomer_listed_kj_per_mol": 2.1}
{"isomer": "CO[C@H](C)O[C@H]1NC[C@H](/C=N/O)S1", "delta_h_relative_to_the_lowest_isomer_listed_kj_per_mol": 1.5}
{"isomer": "CO[C@H](C)O[C@H]1NC[C@H](/C=N\\O)S1", "delta_h_relative_to_the_lowest_isomer_listed_kj_per_mol": 1.4}
{"isomer": "CO[C@H](C)O[C@@H]1NC[C@H](/C=N/O)S1", "delta_h_relative_to_the_lowest_isomer_listed_kj_per_mol": 0.0}

### C8H11BN2O6S (±1.2 kJ/mol)

{"isomer": "O=C(O)c1oncc1O[C@H]1CN[C@@H](B(O)O)SC1", "delta_h_relative_to_the_lowest_isomer_listed_kj_per_mol": 7.9}
{"isomer": "O=C(O)c1oncc1O[C@H]1CN[C@H](B(O)O)SC1", "delta_h_relative_to_the_lowest_isomer_listed_kj_per_mol": 0.0}

### C11H12N2O2S (±1.1 kJ/mol)

{"isomer": "C=C[C@H](S/C=C\\c1ccc(N)cc1)[N+](=O)[O-]", "delta_h_relative_to_the_lowest_isomer_listed_kj_per_mol": 5.4}
{"isomer": "C=C[C@H](S/C=C/c1ccc(N)cc1)[N+](=O)[O-]", "delta_h_relative_to_the_lowest_isomer_listed_kj_per_mol": 0.0}

### C14H19NOS2 (±3 kJ/mol)

{"isomer": "c1ccc(CS[C@H]2OCC[C@@H]3CNCS[C@H]32)cc1", "delta_h_relative_to_the_lowest_isomer_listed_kj_per_mol": 122.9}
{"isomer": "O=C(N[C@H]1CCCSC1)c1cc2c(s1)CCCC2", "delta_h_relative_to_the_lowest_isomer_listed_kj_per_mol": 0.0}